Conformers of Cc1c[nH]cc1OCO (computed, gas phase, atoms numbered as in the SMILES, hydrogens last, ±0.4 kJ/mol)

conformer	shape	ΔE (kJ/mol)
1	C5-C6-O7-C8 -19°; C6-O7-C8-O9 71°; O7-C8-O9-H18 61°	0.0
2	C5-C6-O7-C8 -92°; C6-O7-C8-O9 71°; O7-C8-O9-H18 -69°	4.9
3	C5-C6-O7-C8 -8°; C6-O7-C8-O9 -73°; O7-C8-O9-H18 62°	5.3
4	C5-C6-O7-C8 -91°; C6-O7-C8-O9 -74°; O7-C8-O9-H18 -63°	7.0
5	C5-C6-O7-C8 -2°; C6-O7-C8-O9 -179°; O7-C8-O9-H18 63°	8.8

18
Cc1c[nH]cc1OCO conformer 1, 0.0 kJ/mol
C -2.3469 -0.7154 -0.2629
C -0.9072 -0.9180 0.0711
C -0.2963 -2.0551 0.5427
N 1.0328 -1.7930 0.7280
C 1.3114 -0.4948 0.3722
C 0.1186 0.0592 -0.0284
O -0.1423 1.3312 -0.4659
C 0.8202 2.2894 -0.1235
O 2.0202 2.1447 -0.8300
H -2.9145 -1.6280 -0.0897
H -2.7840 0.0776 0.3436
H -2.4740 -0.4299 -1.3070
H -0.7128 -3.0216 0.7649
H 1.7118 -2.4533 1.0502
H 2.3055 -0.0911 0.3985
H 0.3481 3.2485 -0.3299
H 1.0847 2.2001 0.9302
H 1.8247 2.2493 -1.7640

18
Cc1c[nH]cc1OCO conformer 2, 4.9 kJ/mol
C -1.6312 -1.4034 -0.4361
C -0.1999 -0.9813 -0.3919
C 0.9127 -1.7826 -0.2968
N 2.0278 -0.9872 -0.3029
C 1.6624 0.3291 -0.4043
C 0.2885 0.3544 -0.4645
O -0.4909 1.4739 -0.6071
C -0.8839 2.0179 0.6368
O 0.1692 2.6165 1.3265
H -2.1528 -0.9115 -1.2559
H -1.7109 -2.4797 -0.5769
H -2.1573 -1.1483 0.4845
H 0.9924 -2.8533 -0.2328
H 2.9713 -1.3195 -0.2686
H 2.3804 1.1262 -0.4681
H -1.5981 2.8009 0.4081
H -1.3452 1.2298 1.2394
H 0.7654 1.9181 1.6106

18
Cc1c[nH]cc1OCO conformer 3, 5.3 kJ/mol
C -1.8448 -1.6277 -0.2119
C -0.6027 -1.0449 0.3734
C 0.0517 -1.4166 1.5230
N 1.1407 -0.6103 1.6908
C 1.2176 0.2939 0.6551
C 0.1453 0.0319 -0.1709
O -0.2206 0.6371 -1.3376
C 0.5237 1.7873 -1.6508
O 0.2050 2.8808 -0.8441
H -1.6714 -1.9873 -1.2256
H -2.1981 -2.4626 0.3902
H -2.6399 -0.8845 -0.2647
H -0.1837 -2.1916 2.2305
H 1.7932 -0.6689 2.4471
H 2.0245 1.0013 0.5900
H 1.5905 1.5474 -1.5961
H 0.2483 2.0582 -2.6636
H 0.4208 2.6566 0.0652

18
Cc1c[nH]cc1OCO conformer 4, 7.0 kJ/mol
C 1.2720 -0.5494 -1.4767
C 0.7792 -0.6417 -0.0710
C 0.9290 -1.6996 0.7940
N 0.3296 -1.3827 1.9840
C -0.2067 -0.1255 1.9142
C 0.0576 0.3484 0.6520
O -0.2742 1.6042 0.1976
C -1.5364 1.6861 -0.4203
O -1.5624 1.1097 -1.6933
H 1.7940 0.3925 -1.6440
H 1.9632 -1.3614 -1.6948
H 0.4465 -0.6026 -2.1852
H 1.4170 -2.6472 0.6504
H 0.3020 -1.9745 2.7905
H -0.7076 0.3340 2.7465
H -2.2810 1.1492 0.1649
H -1.7611 2.7515 -0.4581
H -0.9609 1.6089 -2.2508